Conformers, computed (gas phase, atoms numbered as in the SMILES, hydrogens last, ±0.004 eV):

**CCC(C)(C)CF**

conformer: shape, ΔE (eV)
1: C1-C2-C3-C4 -60°; C2-C3-C6-F7 57°, 0.000
2: C1-C2-C3-C4 -179°; C2-C3-C6-F7 -71°, 0.040

**CC(=O)[C@H](C)N=[N+]=[N-]**

1: C1-C2-C4-C5 158°; C2-C4-N6-N7 -173°, 0.000
2: C1-C2-C4-C5 -85°; C2-C4-N6-N7 68°, 0.009
3: C1-C2-C4-C5 -163°; C2-C4-N6-N7 69°, 0.010